Calculated bonds broken and formed (gas phase, 298.15 K, bond dissociation enthalpies in kJ/mol, machine-learned potential, ±2 kJ/mol):

N#CC=COC(F)(F)F + N (ammonia) -> N#CC=CN + OC(F)(F)F
Broken: C-O in N#CC=COC(F)(F)F 462.2, N-H in N (ammonia) 448.6
Formed: C-N in N#CC=CN 462.4, O-H in OC(F)(F)F 500.1
ΔH = 910.8 - 962.5 = -51.7 kJ/mol

ON=CCCCl + S (hydrogen sulfide) -> ON=CS + CCCl (chloroethane)
Broken: C-C in ON=CCCCl 402.9, S-H in S (hydrogen sulfide) 380.5
Formed: C-S in ON=CS 352.9, C-H in CCCl (chloroethane) 424.7
ΔH = 783.4 - 777.6 = 5.8 kJ/mol

CS(=O)(=O)c1cccc2cc(O)[nH]c12 + Cl (hydrogen chloride) -> O=S(=O)(CCl)c1cccc2cc(O)[nH]c12 + [H][H] (hydrogen)
Broken: C-H in CS(=O)(=O)c1cccc2cc(O)[nH]c12 435.4, Cl-H in Cl (hydrogen chloride) 431.1
Formed: C-Cl in O=S(=O)(CCl)c1cccc2cc(O)[nH]c12 344.8, H-H in [H][H] (hydrogen) 435.4
ΔH = 866.5 - 780.2 = 86.3 kJ/mol